Relaxed molecules: computed positions (Å); atoms in the order of the SMILES, hydrogens last

O=C(NO)N[N+](=O)[O-]

atom x y z
O1 1.500 1.093 0.606
C2 0.593 0.456 0.103
N3 -0.303 0.993 -0.737
O4 -0.288 2.382 -0.795
N5 0.549 -0.936 0.329
N6 -0.564 -1.745 0.241
O7 -0.471 -2.814 0.804
O8 -1.515 -1.341 -0.409
H9 -1.209 0.583 -0.885
H10 0.508 2.600 -0.280
H11 1.199 -1.273 1.024

CO/C=C/C=C/NC(C)=O

atom x y z
C1 2.787 0.093 -3.396
O2 2.873 1.272 -2.619
C3 2.046 1.334 -1.552
C4 1.162 0.410 -1.144
C5 0.335 0.621 0.026
C6 -0.559 -0.278 0.462
N7 -1.363 -0.088 1.585
C8 -2.260 -1.029 2.016
C9 -3.007 -0.670 3.276
O10 -2.424 -2.085 1.438
H11 3.501 0.208 -4.204
H12 3.042 -0.785 -2.800
H13 1.783 -0.029 -3.805
H14 2.174 2.268 -1.022
H15 1.040 -0.522 -1.680
H16 0.457 1.557 0.563
H17 -0.727 -1.226 -0.027
H18 -1.276 0.766 2.104
H19 -2.966 0.394 3.506
H20 -2.576 -1.226 4.105
H21 -4.042 -0.980 3.165

C[S@@](=O)/C=C\COO

atom x y z
C1 1.987 1.719 0.544
S2 0.477 0.796 0.824
O3 -0.621 1.783 0.573
C4 0.636 -0.219 -0.638
C5 -0.140 -1.275 -0.887
C6 -1.239 -1.826 -0.028
O7 -1.751 -0.922 0.920
O8 -2.603 -0.008 0.182
H9 2.835 1.037 0.586
H10 1.924 2.218 -0.421
H11 2.057 2.453 1.343
H12 1.382 0.097 -1.357
H13 0.030 -1.805 -1.818
H14 -2.049 -2.194 -0.660
H15 -0.860 -2.666 0.562
H16 -2.065 0.809 0.274